## Tautomers, computed (isolated molecules, 298.15 K, from a machine-learned potential, ±3 kJ/mol)

tautomer A: tautomer B; ΔH (A to B) (kJ/mol); ΔG (A to B) (kJ/mol)
CC(=O)c1ccc2cccc(C3CC3)c2c1: C=C(O)C1C=Cc2cccc(=C3CC3)c2=C1; 268; 265
CC(=O)c1ccc2cccc(C3CC3)c2c1: CC(O)=c1ccc2cccc(=C3CC3)c2c1; 207; 204
CC(=O)c1ccc2cccc(C3CC3)c2c1: CC(=O)C1C=Cc2cccc(=C3CC3)c2=C1; 220; 216
CC(=O)c1ccc2cccc(C3CC3)c2c1: C=C(O)c1ccc2cccc(C3CC3)c2c1; 52; 54
CC(=O)c1ccc2cccc(CN)c2c1: C=C(O)c1ccc2cccc(CN)c2c1; 53; 54
CC(=O)c1ccc2cccc(N(C)C)c2c1: C=C(O)c1ccc2cccc(N(C)C)c2c1; 53; 55
CC(=O)c1ccc2cccc(N)c2c1: CC(O)=c1ccc2c(c1)C(=N)C=CC=2; 156; 154
CC(=O)c1ccc2cccc(N)c2c1: C=C(O)C1C=CC2=CC=CC(=N)C2=C1; 224; 222
CC(=O)c1ccc2cccc(N)c2c1: C=C(O)c1ccc2c(c1)C(=N)C=CC2; 122; 122
CC(=O)c1ccc2cccc(N)c2c1: CC(=O)C1C=CC2=CC=CC(=N)C2=C1; 174; 171
CC(=O)c1ccc2cccc(O)c2c1: CC(=O)c1ccc2c(c1)C(=O)C=CC2; 38; 36
CC(=O)c1ccc2cccc(O)c2c1: CC(O)=c1ccc2c(c1)C(=O)C=CC=2; 121; 119
CC(=O)c1ccc2cccc(O)c2c1: CC(=O)C1C=CC2=CC=CC(=O)C2=C1; 143; 140
CC(=O)c1ccc2cccc(O)c2c1: C=C(O)c1ccc2cccc(O)c2c1; 55; 56
CC(=O)c1ccc2ccccc2c1: C=C(O)c1ccc2ccccc2c1; 51; 53